Calculated conformers (gas phase, atoms numbered as in the SMILES, hydrogens last, machine-learned potential, ±0.1 kcal/mol)

FC(F)(F)OC1=C[C@H](c2ccccc2)C1:

conformer: shape | ΔE (kcal/mol)
1: F1-C2-O5-C6 179°; C2-O5-C6-C7 -3°; C7-C8-C9-C10 -38° | 0.00
2: F1-C2-O5-C6 179°; C2-O5-C6-C7 -165°; C7-C8-C9-C10 145° | 0.60

FC(F)(F)O[C@H]1C=C(S)C1:

1: F1-C2-O5-C6 -64°; C2-O5-C6-C7 172°; C7-C8-S9-H13 -1° | 0.00
2: F1-C2-O5-C6 176°; C2-O5-C6-C7 172°; C7-C8-S9-H13 169° | 0.02
3: F1-C2-O5-C6 -175°; C2-O5-C6-C7 -29°; C7-C8-S9-H13 -2° | 1.51
4: F1-C2-O5-C6 -174°; C2-O5-C6-C7 -28°; C7-C8-S9-H13 168° | 1.52

FC(F)(F)O[C@H]1C=CC1:

1: F1-C2-O5-C6 -64°; C2-O5-C6-C7 173° | 0.00
2: F1-C2-O5-C6 -176°; C2-O5-C6-C7 -30° | 1.52